Vibrations, calculated (gas phase, harmonic)

**N[C@]1(Cl)[C@H]([C@H](NCO)OC(F)(F)F)[C@@H]1NCB(O)O, C7H14BClF3N3O4**

Vibrational wavenumbers, cm⁻¹: 28, 29, 32, 45, 54, 68, 74, 115, 124, 142, 158, 179, 198, 213, 230, 252, 295, 329, 347, 364, 379, 399, 417, 446, 452, 470, 484, 526, 540, 561, 575, 621, 648, 675, 683, 714, 732, 765, 790, 815, 849, 855, 884, 890, 939, 956, 993, 1006, 1013, 1045, 1071, 1088, 1103, 1115, 1128, 1162, 1176, 1196, 1217, 1260, 1267, 1278, 1287, 1289, 1299, 1327, 1336, 1370, 1390, 1422, 1424, 1456, 1463, 1475, 1489, 1492, 1538, 1549, 1671, 2959, 3034, 3051, 3076, 3092, 3132, 3194, 3509, 3529, 3579, 3598, 3714, 3837, 3901
Zero-point energy: 657.6 kJ/mol
Entropy at 298.15 K (vibrations below 60 cm^-1 counted as 60): 616.7 J/(mol K)
Rotational constants (GHz): 0.470, 0.193, 0.187

**N[C@]1(Cl)[C@H]([C@@H](NCO)OC(F)(F)F)[C@@H]1NCB(O)O, C7H14BClF3N3O4**

Vibrational wavenumbers, cm⁻¹: 25, 30, 40, 48, 65, 68, 82, 91, 101, 118, 147, 152, 183, 216, 232, 240, 281, 311, 341, 349, 378, 386, 396, 439, 467, 477, 482, 508, 528, 543, 576, 614, 634, 656, 674, 702, 722, 765, 794, 807, 816, 846, 875, 910, 962, 988, 995, 1007, 1014, 1040, 1063, 1072, 1109, 1122, 1128, 1177, 1188, 1197, 1208, 1247, 1259, 1265, 1273, 1285, 1308, 1316, 1349, 1376, 1395, 1400, 1416, 1449, 1463, 1473, 1487, 1498, 1515, 1542, 1651, 2966, 3022, 3047, 3097, 3120, 3171, 3185, 3514, 3526, 3527, 3607, 3808, 3831, 3900
Zero-point energy: 655.9 kJ/mol
Entropy at 298.15 K (vibrations below 60 cm^-1 counted as 60): 625.6 J/(mol K)
Rotational constants (GHz): 0.334, 0.257, 0.182

**N[C@]1(Cl)[C@@H]([C@H](NCO)OC(F)(F)F)[C@H]1NCB(O)O, C7H14BClF3N3O4**

Vibrational wavenumbers, cm⁻¹: 26, 28, 37, 56, 66, 73, 80, 121, 125, 135, 167, 170, 194, 205, 237, 251, 266, 305, 342, 367, 378, 414, 441, 457, 468, 500, 515, 521, 530, 555, 564, 576, 614, 628, 659, 685, 695, 704, 781, 813, 823, 837, 881, 919, 933, 968, 982, 1006, 1012, 1056, 1063, 1079, 1092, 1118, 1158, 1168, 1178, 1204, 1221, 1246, 1257, 1268, 1275, 1292, 1299, 1319, 1337, 1373, 1399, 1404, 1419, 1455, 1462, 1477, 1491, 1508, 1528, 1545, 1656, 2970, 3047, 3056, 3096, 3107, 3126, 3188, 3506, 3508, 3606, 3626, 3797, 3803, 3899
Zero-point energy: 656.7 kJ/mol
Entropy at 298.15 K (vibrations below 60 cm^-1 counted as 60): 615.6 J/(mol K)
Rotational constants (GHz): 0.388, 0.281, 0.192

**COc1ccc(CC(=O)CCN)cc1, C11H15NO2**

Vibrational wavenumbers, cm⁻¹: 20, 32, 39, 67, 95, 147, 160, 214, 242, 261, 303, 329, 337, 370, 408, 425, 452, 497, 522, 576, 622, 646, 726, 756, 773, 825, 832, 845, 870, 899, 926, 945, 950, 979, 1032, 1053, 1082, 1112, 1126, 1135, 1183, 1184, 1197, 1213, 1220, 1227, 1247, 1287, 1316, 1337, 1350, 1356, 1399, 1431, 1444, 1454, 1468, 1480, 1507, 1507, 1518, 1555, 1629, 1659, 1665, 1761, 3012, 3021, 3036, 3042, 3079, 3087, 3089, 3110, 3159, 3172, 3173, 3206, 3220, 3511, 3596
Zero-point energy: 644.4 kJ/mol
Entropy at 298.15 K (vibrations below 60 cm^-1 counted as 60): 497.5 J/(mol K)
Rotational constants (GHz): 1.624, 0.288, 0.273

**CP(C)/C=N/Cc1ccc(N)cc1, C10H15N2P**

Vibrational wavenumbers, cm⁻¹: 13, 23, 43, 102, 130, 143, 169, 191, 230, 248, 266, 293, 305, 341, 358, 404, 415, 472, 496, 570, 642, 652, 684, 724, 736, 764, 800, 829, 834, 835, 857, 900, 908, 946, 955, 970, 973, 1012, 1032, 1038, 1099, 1143, 1197, 1229, 1241, 1302, 1316, 1324, 1329, 1342, 1355, 1382, 1460, 1462, 1471, 1477, 1479, 1493, 1560, 1636, 1657, 1662, 1676, 2956, 2985, 3032, 3039, 3057, 3122, 3127, 3129, 3145, 3164, 3170, 3181, 3194, 3566, 3668
Zero-point energy: 610.9 kJ/mol
Entropy at 298.15 K (vibrations below 60 cm^-1 counted as 60): 500.6 J/(mol K)
Rotational constants (GHz): 1.500, 0.276, 0.269

**COc1cc([C@H](Cl)C[C@@H](O)c2nn[nH]c2C=O)nnn1, C10H11ClN6O3**

Vibrational wavenumbers, cm⁻¹: 13, 19, 32, 70, 78, 102, 130, 138, 160, 165, 179, 203, 226, 237, 242, 263, 277, 302, 360, 380, 413, 460, 489, 516, 568, 595, 620, 647, 676, 693, 699, 730, 762, 791, 802, 810, 865, 901, 912, 954, 1019, 1023, 1025, 1049, 1067, 1072, 1090, 1120, 1137, 1181, 1184, 1195, 1200, 1216, 1226, 1241, 1266, 1274, 1321, 1337, 1351, 1369, 1376, 1389, 1399, 1428, 1467, 1478, 1498, 1505, 1514, 1521, 1562, 1625, 1637, 1724, 2982, 3056, 3070, 3084, 3086, 3121, 3157, 3188, 3242, 3593, 3640
Zero-point energy: 596.8 kJ/mol
Entropy at 298.15 K (vibrations below 60 cm^-1 counted as 60): 580.8 J/(mol K)
Rotational constants (GHz): 0.555, 0.148, 0.124